Tautomers, calculated (isolated molecules, 298.15 K, ±1.5 kJ/mol)

tautomer A: tautomer B; ΔH (A to B) (kJ/mol); ΔG (A to B) (kJ/mol)
CCOC(O)=NCSC: CCOC(=O)NCSC; -77; -77
N=CCCOO: NC=CCOO; 6; 7